Computed electron affinities of radicals (isolated molecules, 298.15 K, ±2 kJ/mol):

radical,anion,electron affinity (kJ/mol)
COC(=O)c1coc(C[NH])n1,COC(=O)c1coc(C[NH-])n1,127.2
[CH2]C(=O)Oc1nc(C(=O)OC)co1,[CH2-]C(=O)Oc1nc(C(=O)OC)co1,257.3
[CH2]S(=O)(=O)c1nc(C(=O)OC)co1,[CH2-]S(=O)(=O)c1nc(C(=O)OC)co1,279.7
COC(=O)c1coc([S])n1,COC(=O)c1coc([S-])n1,293.6
COC(=O)c1nc(C([O])=O)co1,COC(=O)c1nc(C(=O)[O-])co1,376.4